Vibrations, calculated (isolated molecules, harmonic):

CN(c1cnc(CS[C@H]2C[C@H]3CCCNC[C@@H]3C2)s1)[C@@H](O)P(C)C, C17H30N3OPS2

Harmonic vibrations (cm^-1): 13, 24, 28, 34, 50, 53, 70, 77, 92, 108, 131, 139, 148, 180, 182, 193, 200, 211, 221, 239, 253, 264, 279, 286, 295, 300, 320, 340, 358, 364, 381, 398, 408, 417, 431, 454, 477, 513, 532, 553, 600, 626, 632, 642, 690, 732, 736, 743, 749, 755, 769, 780, 798, 809, 826, 831, 851, 882, 899, 909, 930, 937, 942, 953, 969, 972, 976, 1009, 1052, 1063, 1074, 1080, 1087, 1100, 1111, 1113, 1132, 1152, 1163, 1172, 1189, 1197, 1202, 1208, 1230, 1236, 1251, 1259, 1264, 1270, 1276, 1294, 1306, 1308, 1317, 1322, 1326, 1330, 1334, 1346, 1348, 1355, 1368, 1372, 1385, 1392, 1410, 1415, 1429, 1454, 1455, 1463, 1467, 1476, 1478, 1484, 1490, 1494, 1496, 1500, 1505, 1506, 1510, 1516, 1546, 1571, 2918, 2949, 2996, 3004, 3006, 3016, 3021, 3023, 3026, 3032, 3041, 3043, 3055, 3058, 3061, 3061, 3078, 3090, 3091, 3100, 3107, 3111, 3112, 3121, 3122, 3140, 3155, 3241, 3540, 3798
Zero-point energy: 1213 kJ/mol
Entropy at 298.15 K (vibrations below 60 cm^-1 counted as 60): 729.5 J/(mol K)
Rotational constants (GHz): 0.253, 0.122, 0.096

CN(c1cnc(CS[C@H]2C[C@@H]3CCCNC[C@H]3C2)s1)[C@H](O)P(C)C, C17H30N3OPS2

Harmonic vibrations (cm^-1): 25, 34, 47, 58, 63, 72, 78, 90, 99, 108, 123, 143, 164, 175, 186, 194, 213, 232, 240, 251, 262, 278, 287, 297, 302, 323, 335, 345, 366, 378, 393, 412, 445, 460, 495, 532, 548, 570, 599, 612, 632, 644, 664, 671, 684, 693, 734, 756, 780, 794, 797, 808, 829, 834, 847, 849, 877, 879, 887, 911, 927, 932, 947, 949, 963, 975, 982, 1017, 1034, 1050, 1072, 1076, 1100, 1103, 1110, 1118, 1122, 1149, 1166, 1166, 1170, 1180, 1198, 1206, 1229, 1239, 1242, 1259, 1267, 1269, 1283, 1293, 1297, 1314, 1316, 1320, 1324, 1329, 1331, 1344, 1347, 1358, 1374, 1387, 1395, 1397, 1403, 1433, 1454, 1457, 1463, 1466, 1472, 1478, 1480, 1487, 1498, 1499, 1501, 1505, 1509, 1510, 1514, 1517, 1520, 1576, 2965, 2970, 2995, 3010, 3023, 3026, 3026, 3028, 3034, 3050, 3052, 3058, 3059, 3067, 3076, 3078, 3085, 3091, 3093, 3096, 3111, 3113, 3117, 3133, 3134, 3134, 3137, 3228, 3352, 3479
Zero-point energy: 1218 kJ/mol
Entropy at 298.15 K (vibrations below 60 cm^-1 counted as 60): 709.9 J/(mol K)
Rotational constants (GHz): 0.290, 0.168, 0.129

CN(c1cnc(CS[C@H]2C[C@@H]3CCCNC[C@@H]3C2)s1)[C@@H](O)P(C)C, C17H30N3OPS2

Harmonic vibrations (cm^-1): 10, 16, 17, 26, 36, 46, 54, 60, 85, 115, 133, 152, 168, 172, 182, 186, 198, 216, 238, 250, 253, 272, 273, 280, 304, 321, 331, 332, 343, 359, 375, 392, 410, 425, 449, 506, 524, 536, 551, 603, 610, 627, 629, 640, 693, 694, 725, 737, 741, 752, 764, 780, 788, 811, 828, 832, 872, 884, 885, 900, 931, 932, 944, 958, 970, 972, 979, 990, 1026, 1026, 1037, 1076, 1093, 1100, 1107, 1108, 1114, 1152, 1158, 1171, 1191, 1191, 1196, 1204, 1223, 1231, 1246, 1260, 1262, 1268, 1270, 1276, 1292, 1311, 1318, 1319, 1332, 1341, 1342, 1347, 1353, 1369, 1378, 1380, 1388, 1391, 1395, 1406, 1420, 1455, 1458, 1464, 1467, 1476, 1479, 1480, 1485, 1488, 1489, 1501, 1501, 1508, 1511, 1521, 1543, 1571, 2999, 3008, 3011, 3012, 3014, 3018, 3022, 3025, 3027, 3030, 3039, 3055, 3059, 3062, 3062, 3072, 3074, 3074, 3090, 3092, 3103, 3115, 3118, 3121, 3135, 3139, 3139, 3242, 3520, 3796
Zero-point energy: 1213 kJ/mol
Entropy at 298.15 K (vibrations below 60 cm^-1 counted as 60): 730.4 J/(mol K)
Rotational constants (GHz): 0.461, 0.068, 0.066

CS(=O)(=O)c1cc(N)ncn1, C5H7N3O2S

Harmonic vibrations (cm^-1): 40, 109, 156, 194, 199, 255, 279, 287, 318, 360, 424, 461, 503, 514, 541, 569, 664, 751, 783, 795, 882, 941, 976, 982, 999, 1003, 1058, 1118, 1192, 1268, 1293, 1349, 1363, 1380, 1439, 1454, 1466, 1507, 1596, 1625, 1662, 3065, 3171, 3187, 3195, 3216, 3612, 3745
Zero-point energy: 347 kJ/mol
Entropy at 298.15 K (vibrations below 60 cm^-1 counted as 60): 416.9 J/(mol K)
Rotational constants (GHz): 2.105, 0.666, 0.567

C=C[C@H](CC(C)=O)N/C=C\CN, C9H16N2O

Harmonic vibrations (cm^-1): 26, 42, 67, 75, 83, 119, 131, 141, 193, 224, 277, 290, 346, 373, 398, 423, 476, 520, 537, 642, 695, 724, 732, 784, 830, 873, 876, 914, 927, 946, 967, 1005, 1022, 1023, 1042, 1054, 1074, 1126, 1146, 1179, 1191, 1228, 1260, 1285, 1300, 1320, 1322, 1357, 1376, 1394, 1402, 1443, 1464, 1469, 1482, 1488, 1517, 1526, 1645, 1693, 1708, 1770, 2965, 3009, 3041, 3042, 3048, 3114, 3116, 3139, 3162, 3182, 3182, 3207, 3235, 3462, 3492, 3581
Zero-point energy: 640 kJ/mol
Entropy at 298.15 K (vibrations below 60 cm^-1 counted as 60): 498.2 J/(mol K)
Rotational constants (GHz): 1.117, 0.615, 0.448

NN(c1cc(Br)ccc1OC(=O)c1nn[nH]n1)C(F)F, C9H7BrF2N6O2

Harmonic vibrations (cm^-1): 25, 34, 38, 55, 68, 72, 104, 126, 145, 159, 203, 207, 262, 273, 283, 317, 343, 368, 377, 418, 479, 492, 508, 568, 590, 606, 626, 651, 690, 709, 740, 742, 801, 813, 830, 881, 884, 888, 922, 961, 1026, 1032, 1054, 1076, 1107, 1116, 1144, 1159, 1182, 1215, 1239, 1255, 1275, 1301, 1312, 1333, 1346, 1349, 1379, 1426, 1456, 1478, 1534, 1544, 1623, 1645, 1684, 1832, 3145, 3210, 3215, 3224, 3465, 3573, 3651
Zero-point energy: 472 kJ/mol
Entropy at 298.15 K (vibrations below 60 cm^-1 counted as 60): 579.0 J/(mol K)
Rotational constants (GHz): 0.479, 0.137, 0.111